## Vibrations, calculated (isolated molecules, harmonic)

### COc1ccc(OP(=O)(O)O)cc1, C7H9O5P

Harmonic vibrations (cm^-1): 25, 45, 68, 102, 149, 172, 217, 236, 264, 282, 325, 359, 404, 418, 431, 459, 481, 515, 531, 568, 644, 712, 732, 818, 823, 850, 895, 946, 957, 970, 986, 1031, 1056, 1062, 1083, 1120, 1183, 1185, 1213, 1240, 1286, 1324, 1334, 1340, 1454, 1480, 1507, 1518, 1549, 1641, 1661, 3021, 3089, 3159, 3204, 3213, 3218, 3227, 3856, 3862
Zero-point energy: 427.7 kJ/mol
Entropy at 298.15 K (vibrations below 60 cm^-1 counted as 60): 473.6 J/(mol K)
Rotational constants (GHz): 2.125, 0.331, 0.310

### COc1ccc(SC)cc1, C8H10OS

Harmonic vibrations (cm^-1): 22, 68, 112, 166, 191, 214, 262, 311, 354, 386, 426, 502, 532, 637, 650, 727, 728, 816, 824, 845, 956, 974, 981, 994, 1028, 1080, 1120, 1128, 1183, 1191, 1213, 1282, 1319, 1330, 1352, 1436, 1473, 1479, 1490, 1507, 1517, 1534, 1617, 1646, 3024, 3045, 3093, 3139, 3144, 3161, 3191, 3191, 3209, 3221
Zero-point energy: 424.8 kJ/mol
Entropy at 298.15 K (vibrations below 60 cm^-1 counted as 60): 418.2 J/(mol K)
Rotational constants (GHz): 3.528, 0.547, 0.511